# Computed heats of reaction (gas phase, 298.15 K, ±1.1 kcal/mol)

reaction	type	ΔH (kcal/mol)
O=C(COc1oc(Cl)nc1[N+](=O)[O-])Nc1ccccc1 + hydrogen chloride, Cl ⇌ O=C(COc1ocnc1[N+](=O)[O-])Nc1ccccc1 + chlorine, ClCl	reverse of the chlorination of the aromatic ring	24.4
O=C(Nc1ccccc1)C(Cl)Oc1ocnc1[N+](=O)[O-] + hydrogen chloride, Cl ⇌ O=C(COc1ocnc1[N+](=O)[O-])Nc1ccccc1 + chlorine, ClCl	reverse of the chlorination of a saturated carbon	25.4
CCOc1ocnc1[N+](=O)[O-] + O=CNc1ccccc1 ⇌ O=C(COc1ocnc1[N+](=O)[O-])Nc1ccccc1 + methane, C	reverse of the exchange of groups with methane	-8.9
aniline, Nc1ccccc1 + O=C(O)COc1ocnc1[N+](=O)[O-] ⇌ O=C(COc1ocnc1[N+](=O)[O-])Nc1ccccc1 + water, O	reverse of the hydrolysis of the C(=O)-N bond	-6.9
acetamidobenzene, CC(=O)Nc1ccccc1 + COc1ocnc1[N+](=O)[O-] ⇌ O=C(COc1ocnc1[N+](=O)[O-])Nc1ccccc1 + methane, C	reverse of the exchange of groups with methane	-6.7
O=C(COc1ocnc1[N+](=O)[O-])Nc1ccccc1[N+](=O)[O-] + water, O ⇌ O=C(COc1ocnc1[N+](=O)[O-])Nc1ccccc1 + nitric acid, O[N+](=O)[O-]	reverse of the nitration of the aromatic ring with nitric acid	25.4
Nc1ncoc1OCC(=O)Nc1ccccc1 + 2 water, O ⇌ O=C(COc1ocnc1[N+](=O)[O-])Nc1ccccc1 + 3 hydrogen, [H][H]	reverse of the reduction of the nitro group with hydrogen	110.9
O=C(COc1oc([N+](=O)[O-])nc1[N+](=O)[O-])Nc1ccccc1 + water, O ⇌ O=C(COc1ocnc1[N+](=O)[O-])Nc1ccccc1 + nitric acid, O[N+](=O)[O-]	reverse of the nitration of the aromatic ring with nitric acid	15.9
CC(=O)C1CCCC2CCCCCCC21 + Cc1[nH]ncc1Cl ⇌ O=C(Cc1[nH]ncc1Cl)C1CCCC2CCCCCCC21 + methane, C	reverse of the exchange of groups with methane	-4.7
N#CC(O)(Cc1[nH]ncc1Cl)C1CCCC2CCCCCCC21 ⇌ O=C(Cc1[nH]ncc1Cl)C1CCCC2CCCCCCC21 + hydrogen cyanide, C#N	reverse of the addition of hydrogen cyanide to the carbonyl group	4.0
O=C(Cc1[nH]ncc1Cl)C1CCC(Cl)C2CCCCCCC12 + hydrogen chloride, Cl ⇌ O=C(Cc1[nH]ncc1Cl)C1CCCC2CCCCCCC21 + chlorine, ClCl	reverse of the chlorination of a saturated carbon	27.7
OC(Cc1[nH]ncc1Cl)C1CCCC2CCCCCCC21 ⇌ O=C(Cc1[nH]ncc1Cl)C1CCCC2CCCCCCC21 + hydrogen, [H][H]	reverse of the hydrogenation of the C=O bond	11.4
CN=C(Cc1[nH]ncc1Cl)C1CCCC2CCCCCCC21 + water, O ⇌ O=C(Cc1[nH]ncc1Cl)C1CCCC2CCCCCCC21 + methylamine, CN	reverse of the imine formation with methylamine	-4.4
O=C(Cc1[nH]nc(Cl)c1Cl)C1CCCC2CCCCCCC21 + hydrogen chloride, Cl ⇌ O=C(Cc1[nH]ncc1Cl)C1CCCC2CCCCCCC21 + chlorine, ClCl	reverse of the chlorination of the aromatic ring	27.5
OC(O)(Cc1[nH]ncc1Cl)C1CCCC2CCCCCCC21 ⇌ O=C(Cc1[nH]ncc1Cl)C1CCCC2CCCCCCC21 + water, O	reverse of the hydration of the carbonyl group	0.7
CCc1[nH]ncc1Cl + O=CC1CCCC2CCCCCCC12 ⇌ O=C(Cc1[nH]ncc1Cl)C1CCCC2CCCCCCC21 + methane, C	reverse of the exchange of groups with methane	-13.1
ONc1ncc(C=Cc2cnoc2)cc1CC(O)(O)C1CCCCO1 ⇌ O=C(Cc1cc(C=Cc2cnoc2)cnc1NO)C1CCCCO1 + water, O	reverse of the hydration of the carbonyl group	6.6
O=C(Cc1cc(C=Cc2cnoc2)cnc1NO)C1CC(Cl)CCO1 + hydrogen chloride, Cl ⇌ O=C(Cc1cc(C=Cc2cnoc2)cnc1NO)C1CCCCO1 + chlorine, ClCl	reverse of the chlorination of a saturated carbon	31.1
O=C(Cc1cc(C(Br)Cc2cnoc2)cnc1NO)C1CCCCO1 ⇌ O=C(Cc1cc(C=Cc2cnoc2)cnc1NO)C1CCCCO1 + hydrogen bromide, Br	reverse of the addition of hydrogen bromide to the C=C bond	8.3
O=C(Cc1cc(C(Cl)Cc2cnoc2)cnc1NO)C1CCCCO1 ⇌ O=C(Cc1cc(C=Cc2cnoc2)cnc1NO)C1CCCCO1 + hydrogen chloride, Cl	reverse of the addition of hydrogen chloride to the C=C bond	7.8
C=Cc1cnc(NO)c(CC(=O)C2CCCCO2)c1 + Cc1cnoc1 ⇌ O=C(Cc1cc(C=Cc2cnoc2)cnc1NO)C1CCCCO1 + methane, C	reverse of the exchange of groups with methane	-6.4
CCc1cc(C=Cc2cnoc2)cnc1NO + O=CC1CCCCO1 ⇌ O=C(Cc1cc(C=Cc2cnoc2)cnc1NO)C1CCCCO1 + methane, C	reverse of the exchange of groups with methane	-12.4
O=C(Cc1cc(C2CC=CCC2c2cnoc2)cnc1NO)C1CCCCO1 ⇌ O=C(Cc1cc(C=Cc2cnoc2)cnc1NO)C1CCCCO1 + 1,3-butadiene, C=CC=C	reverse of the Diels-Alder reaction with 1,3-butadiene	28.1
O=C(Cc1cc(C=Cc2cnoc2)cnc1NO)C1CCCC(Cl)O1 + hydrogen chloride, Cl ⇌ O=C(Cc1cc(C=Cc2cnoc2)cnc1NO)C1CCCCO1 + chlorine, ClCl	reverse of the chlorination of a saturated carbon	33.1
O=C(c1nnon1)C(Cl)c1cccc2c(Br)nnc(C=NO)c12 + hydrogen chloride, Cl ⇌ O=C(Cc1cccc2c(Br)nnc(C=NO)c12)c1nnon1 + chlorine, ClCl	reverse of the chlorination of a saturated carbon	24.3
COC(O)(Cc1cccc2c(Br)nnc(C=NO)c12)c1nnon1 ⇌ O=C(Cc1cccc2c(Br)nnc(C=NO)c12)c1nnon1 + methanol, CO	reverse of the addition of methanol to the carbonyl group	10.1
N#CC(O)(Cc1cccc2c(Br)nnc(C=NO)c12)c1nnon1 ⇌ O=C(Cc1cccc2c(Br)nnc(C=NO)c12)c1nnon1 + hydrogen cyanide, C#N	reverse of the addition of hydrogen cyanide to the carbonyl group	7.8
O=C(Cc1cc(Cl)cc2c(Br)nnc(C=NO)c12)c1nnon1 + hydrogen chloride, Cl ⇌ O=C(Cc1cccc2c(Br)nnc(C=NO)c12)c1nnon1 + chlorine, ClCl	reverse of the chlorination of the aromatic ring	28.2
ON=Cc1nnc(Br)c2cccc(CC(=NO)c3nnon3)c12 + water, O ⇌ O=C(Cc1cccc2c(Br)nnc(C=NO)c12)c1nnon1 + hydroxylamine, NO	reverse of the oxime formation	12.1
ON=Cc1nnc(Br)c2cccc(CC(O)c3nnon3)c12 ⇌ O=C(Cc1cccc2c(Br)nnc(C=NO)c12)c1nnon1 + hydrogen, [H][H]	reverse of the hydrogenation of the C=O bond	21.1
Cc1nnon1 + O=CCc1cccc2c(Br)nnc(C=NO)c12 ⇌ O=C(Cc1cccc2c(Br)nnc(C=NO)c12)c1nnon1 + methane, C	reverse of the exchange of groups with methane	-1.2
ON=Cc1nnc(Br)c2cccc(CC(O)(O)c3nnon3)c12 ⇌ O=C(Cc1cccc2c(Br)nnc(C=NO)c12)c1nnon1 + water, O	reverse of the hydration of the carbonyl group	8.9
O=C(Cc1ccccc1)C1CC2OC(Cl)NC2NCO1 + hydrogen chloride, Cl ⇌ O=C(Cc1ccccc1)C1CC2OCNC2NCO1 + chlorine, ClCl	reverse of the chlorination of a saturated carbon	36.1
O=C(Cc1ccccc1[N+](=O)[O-])C1CC2OCNC2NCO1 + water, O ⇌ O=C(Cc1ccccc1)C1CC2OCNC2NCO1 + nitric acid, O[N+](=O)[O-]	reverse of the nitration of the aromatic ring with nitric acid	26.9
N#CC(O)(Cc1ccccc1)C1CC2OCNC2NCO1 ⇌ O=C(Cc1ccccc1)C1CC2OCNC2NCO1 + hydrogen cyanide, C#N	reverse of the addition of hydrogen cyanide to the carbonyl group	11.1
O=C(Cc1cccc([N+](=O)[O-])c1)C1CC2OCNC2NCO1 + water, O ⇌ O=C(Cc1ccccc1)C1CC2OCNC2NCO1 + nitric acid, O[N+](=O)[O-]	reverse of the nitration of the aromatic ring with nitric acid	28.2
CN=C(Cc1ccccc1)C1CC2OCNC2NCO1 + water, O ⇌ O=C(Cc1ccccc1)C1CC2OCNC2NCO1 + methylamine, CN	reverse of the imine formation with methylamine	0.4
O=C(Cc1ccccc1)C1CC2OCNC2NC(Cl)O1 + hydrogen chloride, Cl ⇌ O=C(Cc1ccccc1)C1CC2OCNC2NCO1 + chlorine, ClCl	reverse of the chlorination of a saturated carbon	29.2
O=C(Cc1cccc(Cl)c1)C1CC2OCNC2NCO1 + hydrogen chloride, Cl ⇌ O=C(Cc1ccccc1)C1CC2OCNC2NCO1 + chlorine, ClCl	reverse of the chlorination of the aromatic ring	28.4
OC(Cc1ccccc1)C1CC2OCNC2NCO1 ⇌ O=C(Cc1ccccc1)C1CC2OCNC2NCO1 + hydrogen, [H][H]	reverse of the hydrogenation of the C=O bond	15.6
ON=C(Cc1ccccc1)C1CCCCNC1 + water, O ⇌ O=C(Cc1ccccc1)C1CCCCNC1 + hydroxylamine, NO	reverse of the oxime formation	9.9
O=C(Cc1ccc(Cl)cc1)C1CCCCNC1 + hydrogen chloride, Cl ⇌ O=C(Cc1ccccc1)C1CCCCNC1 + chlorine, ClCl	reverse of the chlorination of the aromatic ring	29.3
ethylbenzene, CCc1ccccc1 + O=CC1CCCCNC1 ⇌ O=C(Cc1ccccc1)C1CCCCNC1 + methane, C	reverse of the exchange of groups with methane	-8.7
O=C(Cc1ccc([N+](=O)[O-])cc1)C1CCCCNC1 + water, O ⇌ O=C(Cc1ccccc1)C1CCCCNC1 + nitric acid, O[N+](=O)[O-]	reverse of the nitration of the aromatic ring with nitric acid	30.8
OC(Cc1ccccc1)C1CCCCNC1 ⇌ O=C(Cc1ccccc1)C1CCCCNC1 + hydrogen, [H][H]	reverse of the hydrogenation of the C=O bond	18.5
O=C(Cc1cccc(Cl)c1)C1CCCCNC1 + hydrogen chloride, Cl ⇌ O=C(Cc1ccccc1)C1CCCCNC1 + chlorine, ClCl	reverse of the chlorination of the aromatic ring	30.4
N#CC(O)(Cc1ccccc1)C1CCCCNC1 ⇌ O=C(Cc1ccccc1)C1CCCCNC1 + hydrogen cyanide, C#N	reverse of the addition of hydrogen cyanide to the carbonyl group	12.3
CC1CCCCNC1 + O=CCc1ccccc1 ⇌ O=C(Cc1ccccc1)C1CCCCNC1 + methane, C	reverse of the exchange of groups with methane	-9.4
ON=C(Cc1ccccc1)c1ccc2[nH]ccc2n1 + water, O ⇌ O=C(Cc1ccccc1)c1ccc2[nH]ccc2n1 + hydroxylamine, NO	reverse of the oxime formation	10.4
O=C(Cc1ccccc1)c1ccc2[nH]c([N+](=O)[O-])cc2n1 + water, O ⇌ O=C(Cc1ccccc1)c1ccc2[nH]ccc2n1 + nitric acid, O[N+](=O)[O-]	reverse of the nitration of the aromatic ring with nitric acid	28.1
OC(Cc1ccccc1)c1ccc2[nH]ccc2n1 ⇌ O=C(Cc1ccccc1)c1ccc2[nH]ccc2n1 + hydrogen, [H][H]	reverse of the hydrogenation of the C=O bond	15.0
N#CC(O)(Cc1ccccc1)c1ccc2[nH]ccc2n1 ⇌ O=C(Cc1ccccc1)c1ccc2[nH]ccc2n1 + hydrogen cyanide, C#N	reverse of the addition of hydrogen cyanide to the carbonyl group	11.6
OC(O)(Cc1ccccc1)c1ccc2[nH]ccc2n1 ⇌ O=C(Cc1ccccc1)c1ccc2[nH]ccc2n1 + water, O	reverse of the hydration of the carbonyl group	5.3
O=C(Cc1ccccc1)c1nc2cc[nH]c2cc1[N+](=O)[O-] + water, O ⇌ O=C(Cc1ccccc1)c1ccc2[nH]ccc2n1 + nitric acid, O[N+](=O)[O-]	reverse of the nitration of the aromatic ring with nitric acid	22.7
ethylbenzene, CCc1ccccc1 + O=Cc1ccc2[nH]ccc2n1 ⇌ O=C(Cc1ccccc1)c1ccc2[nH]ccc2n1 + methane, C	reverse of the exchange of groups with methane	-9.3
O=C(Cc1ccccc1)c1ccc2[nH]cc(Cl)c2n1 + hydrogen chloride, Cl ⇌ O=C(Cc1ccccc1)c1ccc2[nH]ccc2n1 + chlorine, ClCl	reverse of the chlorination of the aromatic ring	26.2